Vibrations (computed, isolated molecules, harmonic):

C[Si](C)(C)c1ccc(-c2ccc(F)cc2)s1, C13H15FSSi

Frequencies (harmonic, cm-1): 9, 34, 49, 56, 90, 124, 152, 165, 170, 172, 174, 192, 206, 257, 276, 280, 352, 383, 414, 421, 440, 509, 547, 588, 596, 639, 643, 676, 678, 704, 706, 727, 762, 771, 775, 819, 828, 832, 853, 863, 865, 868, 903, 957, 973, 976, 1023, 1034, 1094, 1115, 1179, 1227, 1264, 1269, 1288, 1290, 1296, 1305, 1325, 1345, 1441, 1456, 1459, 1460, 1468, 1469, 1477, 1478, 1539, 1577, 1636, 1658, 3027, 3028, 3029, 3108, 3110, 3112, 3116, 3117, 3118, 3187, 3194, 3197, 3215, 3217, 3218
Zero-point energy: 6.549 eV
Entropy at 298.15 K (vibrations below 60 cm^-1 counted as 60): 561.6 J/(mol K)
Rotational constants (GHz): 1.403, 0.166, 0.156

C[Si](C)(C)c1ccc(-c2ccccc2)s1, C13H16SSi

Frequencies (harmonic, cm-1): 11, 36, 52, 64, 105, 133, 153, 170, 173, 176, 184, 194, 228, 270, 289, 316, 385, 408, 430, 485, 549, 598, 625, 627, 651, 678, 698, 704, 705, 709, 760, 770, 772, 774, 823, 854, 863, 864, 868, 903, 928, 971, 987, 1004, 1015, 1024, 1053, 1094, 1102, 1173, 1202, 1228, 1265, 1288, 1289, 1296, 1310, 1343, 1360, 1456, 1459, 1461, 1469, 1469, 1475, 1478, 1481, 1526, 1571, 1625, 1651, 3027, 3027, 3030, 3108, 3110, 3113, 3115, 3116, 3117, 3178, 3182, 3192, 3197, 3200, 3209, 3216
Zero-point energy: 6.772 eV
Entropy at 298.15 K (vibrations below 60 cm^-1 counted as 60): 544.6 J/(mol K)
Rotational constants (GHz): 1.428, 0.214, 0.199

C[Si](C)(C)c1ccc(C(F)(F)F)s1, C8H11F3SSi

Frequencies (harmonic, cm-1): 9, 19, 53, 78, 124, 157, 159, 174, 175, 180, 193, 198, 251, 280, 301, 386, 386, 442, 508, 567, 572, 636, 638, 666, 680, 707, 708, 751, 769, 774, 777, 833, 865, 866, 870, 916, 1004, 1046, 1088, 1177, 1198, 1242, 1290, 1292, 1299, 1317, 1350, 1456, 1458, 1460, 1469, 1470, 1477, 1485, 1580, 3028, 3028, 3030, 3109, 3111, 3113, 3116, 3117, 3117, 3207, 3234
Zero-point energy: 4.714 eV
Entropy at 298.15 K (vibrations below 60 cm^-1 counted as 60): 522.5 J/(mol K)
Rotational constants (GHz): 1.461, 0.298, 0.281

C[Si](C)(C)c1ccc(C(F)F)s1, C8H12F2SSi

Frequencies (harmonic, cm-1): 12, 32, 56, 80, 124, 155, 158, 173, 173, 190, 192, 199, 252, 281, 329, 406, 433, 564, 576, 614, 639, 677, 679, 703, 707, 709, 771, 773, 785, 825, 865, 866, 870, 906, 1017, 1081, 1085, 1111, 1234, 1249, 1289, 1292, 1298, 1313, 1370, 1414, 1456, 1458, 1460, 1469, 1470, 1477, 1485, 1581, 3028, 3028, 3030, 3102, 3110, 3111, 3113, 3116, 3117, 3118, 3202, 3217
Zero-point energy: 4.939 eV
Entropy at 298.15 K (vibrations below 60 cm^-1 counted as 60): 512.1 J/(mol K)
Rotational constants (GHz): 1.567, 0.350, 0.333

Cc1ccc(-c2ccc(C(F)(F)F)cc2)s1, C12H9F3S

Frequencies (harmonic, cm-1): 7, 40, 45, 81, 95, 117, 177, 209, 221, 275, 304, 373, 402, 412, 422, 434, 495, 536, 583, 585, 593, 606, 643, 686, 707, 752, 758, 790, 814, 850, 856, 891, 965, 976, 990, 1003, 1035, 1063, 1072, 1094, 1131, 1175, 1195, 1205, 1209, 1239, 1294, 1317, 1344, 1360, 1369, 1420, 1443, 1489, 1501, 1519, 1563, 1598, 1622, 1666, 3042, 3109, 3130, 3186, 3193, 3205, 3209, 3215, 3220
Zero-point energy: 4.905 eV
Entropy at 298.15 K (vibrations below 60 cm^-1 counted as 60): 502.1 J/(mol K)
Rotational constants (GHz): 1.800, 0.180, 0.170